Conformers (calculated, gas phase, atoms numbered as in the SMILES, hydrogens last, machine-learned potential, ±0.4 kJ/mol)

COC(=O)[C@]1(C/N=N/[C@H]2CCCNC2)CSCO[C@@]1(Br)NC(C)=O:

conformer: shape, energy above the lowest (kJ/mol)
- 1: C1-O2-C3-O4 1°; O2-C3-C5-C6 -59°; C3-C5-C6-N7 -53°; C5-C6-N7-N8 -141°; N7-N8-C9-C10 -21°; C3 on C5 equatorial; C6 on C5 axial; Br20 on C19 axial; N21 on C19 equatorial; N8 on C9 equatorial, 0.0
- 2: C1-O2-C3-O4 3°; O2-C3-C5-C6 -62°; C3-C5-C6-N7 -59°; C5-C6-N7-N8 126°; N7-N8-C9-C10 138°, 8.8
- 3: C1-O2-C3-O4 0°; O2-C3-C5-C6 -96°; C3-C5-C6-N7 48°; C5-C6-N7-N8 140°; N7-N8-C9-C10 122°, 12.2
- 4: C1-O2-C3-O4 -1°; O2-C3-C5-C6 120°; C3-C5-C6-N7 -62°; C5-C6-N7-N8 -134°; N7-N8-C9-C10 117°; hydrogen bond N21-H···O4 1.96 Å, 13.6
- 5: C1-O2-C3-O4 1°; O2-C3-C5-C6 -61°; C3-C5-C6-N7 -50°; C5-C6-N7-N8 -119°; N7-N8-C9-C10 142°, 17.3

C[C@](CNO)(c1cc[nH]n1)[C@H](CN)[Si](C)(C)C:

- 1: C1-C2-C3-N4 70°; C2-C3-N4-O5 112°; C3-N4-O5-H24 -95°; C1-C2-C6-C7 167°; C1-C2-C11-C12 -165°; hydrogen bond O5-H···N13 1.89 Å, 0.0
- 2: C1-C2-C3-N4 -174°; C2-C3-N4-O5 160°; C3-N4-O5-H24 123°; C1-C2-C6-C7 -9°; C1-C2-C11-C12 -160°; hydrogen bond N4-H···N10 2.11 Å, 9.6
- 3: C1-C2-C3-N4 -46°; C2-C3-N4-O5 -177°; C3-N4-O5-H24 -124°; C1-C2-C6-C7 -64°; C1-C2-C11-C12 -35°; hydrogen bond N4-H···N10 2.26 Å, 9.9
- 4: C1-C2-C3-N4 -176°; C2-C3-N4-O5 99°; C3-N4-O5-H24 -101°; C1-C2-C6-C7 -161°; C1-C2-C11-C12 60°, 13.1
- 5: C1-C2-C3-N4 -42°; C2-C3-N4-O5 -161°; C3-N4-O5-H24 -127°; C1-C2-C6-C7 117°; C1-C2-C11-C12 -37°, 16.7

C[C@](CNO)(c1cc[nH]n1)[C@@H](CN)[Si](C)(C)C:

- 1: C1-C2-C3-N4 176°; C2-C3-N4-O5 -80°; C3-N4-O5-H24 -123°; C1-C2-C6-C7 -5°; C1-C2-C11-C12 -56°; hydrogen bond N4-H···N10 2.16 Å, 0.0
- 2: C1-C2-C3-N4 172°; C2-C3-N4-O5 176°; C3-N4-O5-H24 -120°; C1-C2-C6-C7 180°; C1-C2-C11-C12 -71°; hydrogen bond N4-H···N13 2.10 Å, 0.2
- 3: C1-C2-C3-N4 -59°; C2-C3-N4-O5 -170°; C3-N4-O5-H24 -124°; C1-C2-C6-C7 -177°; C1-C2-C11-C12 -73°, 7.3
- 4: C1-C2-C3-N4 64°; C2-C3-N4-O5 170°; C3-N4-O5-H24 130°; C1-C2-C6-C7 111°; C1-C2-C11-C12 -171°; hydrogen bond N4-H···N13 2.29 Å, 9.8
- 5: C1-C2-C3-N4 172°; C2-C3-N4-O5 179°; C3-N4-O5-H24 -122°; C1-C2-C6-C7 -172°; C1-C2-C11-C12 -67°, 11.5

N/N=C/Cc1ccccc1:

- 1: H11-N1-N2-C3 -30°; N2-C3-C4-C5 -117°; C3-C4-C5-C6 -116°, 0.0
- 2: H11-N1-N2-C3 -29°; N2-C3-C4-C5 115°; C3-C4-C5-C6 -52°, 0.1
- 3: H11-N1-N2-C3 -153°; N2-C3-C4-C5 -3°; C3-C4-C5-C6 -102°, 7.7